**Tautomeric equilibria, computed (gas phase, 298.15 K, machine-learned potential, ±2 kJ/mol)**

tautomer A	tautomer B	ΔH (A to B) (kJ/mol)	ΔG (A to B) (kJ/mol)
CCc1c[nH]c(C#N)n1	CCc1cnc(C#N)[nH]1	2	2
CC(=O)Oc1csc(CN)n1	C=C(O)Oc1csc(CN)n1	101	105
O=C(CCO)c1cccc(O)c1	OCC=C(O)c1cccc(O)c1	48	48
O=C(CCO)c1cccc(O)c1	O=C1C=CC=C(C(O)=CCO)C1	113	109
O=C(CCO)c1cccc(O)c1	O=C1C=CC=C(C(=O)CCO)C1	75	72
CC(C)(C)c1cc(N)nc(CO)c1	CC(C)(C)c1cc(CO)[nH]c(=N)c1	62	61